Enthalpies of homolysis (computed, gas phase, 298.15 K, ±2 kJ/mol)

OCc1nn[nH]n1

bond,radicals formed,enthalpy of homolysis (kJ/mol)
N-H,OCC1=N[N]N=N1 + [H],464.4
C-C,[CH2]O + [c]1nn[nH]n1,459.4
O-H,[O]Cc1nn[nH]n1 + [H],448.0
C-H,O[CH]c1nn[nH]n1 + [H],352.5
C-O,[OH] + [CH2]c1nn[nH]n1,352.1

CC(C)(C)C1=CCCC1C(F)(F)F

bond,radicals formed,enthalpy of homolysis (kJ/mol)
C-F,CC(C)(C)C1=CCCC1[C](F)F + [F],526.0
C-H,CC(C)(C)C1=[C]CCC1C(F)(F)F + [H],473.3
C-H,[CH2]C(C)(C)C1=CCCC1C(F)(F)F + [H],426.0
C-C,C[C](C)C + FC(F)(F)C1[C]=CCC1,420.5
C-H,CC(C)(C)C1=CC[CH]C1C(F)(F)F + [H],409.7
C-H,CC(C)(C)C1=CCC[C]1C(F)(F)F + [H],368.0
C-H,CC(C)(C)C1=C[CH]CC1C(F)(F)F + [H],354.9
C-C,CC(C)(C)C1=CCC[CH]1 + F[C](F)F,352.8
C-C,[CH3] + C[C](C)C1=CCCC1C(F)(F)F,299.1

O=C(Cl)CF

bond,radicals formed,enthalpy of homolysis (kJ/mol)
C-F,[CH2]C(=O)Cl + [F],432.9
C-H,O=C(Cl)[CH]F + [H],387.5
C-C,O=[C]Cl + [CH2]F,351.3
C-Cl,O=[C]CF + [Cl],349.8

C#Cc1nc(C2CC2)c[nH]1

bond,radicals formed,enthalpy of homolysis (kJ/mol)
C-C,[C]#C + [c]1nc(C2CC2)c[nH]1,590.6
C-H,[C]#Cc1nc(C2CC2)c[nH]1 + [H],515.6
C-H,C#Cc1nc(C2CC2)[c][nH]1 + [H],501.5
C-C,C#Cc1n[c]c[nH]1 + [CH]1CC1,492.6
C-H,C#Cc1nc(C2[CH]C2)c[nH]1 + [H],446.8
C-H,C#Cc1nc([C]2CC2)c[nH]1 + [H],416.0
N-H,C#CC1=NC(C2CC2)=C[N]1 + [H],364.3

CC(=O)c1cc(N(C)C)cc(S(C)(=O)=O)c1

bond,radicals formed,enthalpy of homolysis (kJ/mol)
C-H,CC(=O)c1[c]c(S(C)(=O)=O)cc(N(C)C)c1 + [H],480.0
C-H,CC(=O)c1cc(N(C)C)[c]c(S(C)(=O)=O)c1 + [H],473.4
C-H,CC(=O)c1[c]c(N(C)C)cc(S(C)(=O)=O)c1 + [H],468.7
C-H,[CH2]S(=O)(=O)c1cc(C(C)=O)cc(N(C)C)c1 + [H],436.3
C-C,C[C]=O + CN(C)c1c[c]cc(S(C)(=O)=O)c1,410.7
C-N,CC(=O)c1c[c]cc(S(C)(=O)=O)c1 + C[N]C,406.5
C-H,[CH2]C(=O)c1cc(N(C)C)cc(S(C)(=O)=O)c1 + [H],403.6
C-H,[CH2]N(C)c1cc(C(C)=O)cc(S(C)(=O)=O)c1 + [H],380.4
C-C,[CH3] + CN(C)c1cc([C]=O)cc(S(C)(=O)=O)c1,360.0
C-S,CC(=O)c1c[c]cc(N(C)C)c1 + C[S](=O)=O,349.9
C-N,C[N]c1cc(C(C)=O)cc(S(C)(=O)=O)c1 + [CH3],304.9
C-S,CC(=O)c1cc(N(C)C)cc([S](=O)=O)c1 + [CH3],299.9

C=COC(C#CC)C=Cc1ccc(Cl)cc1

bond,radicals formed,enthalpy of homolysis (kJ/mol)
C-C,[C]#CC(C=Cc1ccc(Cl)cc1)OC=C + [CH3],529.1
C-C,[CH]=CC(C#CC)OC=C + Clc1cc[c]cc1,494.5
C-H,C=COC(C#CC)C=Cc1c[c]c(Cl)cc1 + [H],478.4
C-H,[CH]=COC(C#CC)C=Cc1ccc(Cl)cc1 + [H],476.1
C-H,C=COC(C#CC)C=Cc1[c]cc(Cl)cc1 + [H],469.9
C-H,C=COC([C]=Cc1ccc(Cl)cc1)C#CC + [H],462.8
C-H,C=[C]OC(C#CC)C=Cc1ccc(Cl)cc1 + [H],460.6
C-H,C=COC(C#CC)C=[C]c1ccc(Cl)cc1 + [H],436.2
C-O,[CH]=C + CC#CC([O])C=Cc1ccc(Cl)cc1,425.6
C-C,C=CO[CH]C=Cc1ccc(Cl)cc1 + [C]#CC,420.8
C-Cl,C=COC(C#CC)C=Cc1cc[c]cc1 + [Cl],406.8
C-H,[CH2]C#CC(C=Cc1ccc(Cl)cc1)OC=C + [H],382.5
C-C,C=CO[CH]C#CC + [CH]=Cc1ccc(Cl)cc1,369.5
C-H,C=CO[C](C#CC)C=Cc1ccc(Cl)cc1 + [H],299.6
C-O,C=C[O] + CC#C[CH]C=Cc1ccc(Cl)cc1,158.9

CC(C)c1ccnc(C2CC2)n1

bond,radicals formed,enthalpy of homolysis (kJ/mol)
C-H,CC(C)c1[c]cnc(C2CC2)n1 + [H],478.9
C-C,CC(C)c1ccn[c]n1 + [CH]1CC1,473.8
C-H,CC(C)c1ccnc(C2[CH]C2)n1 + [H],456.2
C-H,CC(C)c1c[c]nc(C2CC2)n1 + [H],443.7
C-H,CC(C)c1ccnc([C]2CC2)n1 + [H],433.3
C-H,[CH2]C(C)c1ccnc(C2CC2)n1 + [H],428.4
C-C,C[CH]C + [c]1ccnc(C2CC2)n1,408.8
C-H,C[C](C)c1ccnc(C2CC2)n1 + [H],364.3
C-C,[CH3] + C[CH]c1ccnc(C2CC2)n1,325.7

C=CCC1CC(=O)OC1=O

bond,radicals formed,enthalpy of homolysis (kJ/mol)
C-H,[CH]=CCC1CC(=O)OC1=O + [H],465.0
C-H,C=[C]CC1CC(=O)OC1=O + [H],454.6
C-C,[CH]=C + [CH2]C1CC(=O)OC1=O,426.6
C-H,C=CCC1[CH]C(=O)OC1=O + [H],399.1
C-H,C=CC[C]1CC(=O)OC1=O + [H],380.4
C-H,C=C[CH]C1CC(=O)OC1=O + [H],364.9
C-C,[CH2]C=C + O=C1[CH]CC(=O)O1,293.2